Computed bond strengths (isolated molecules, 298.15 K, some bonds left out, machine-learned potential, ±1.9 kJ/mol):

CC(N=O)c1ccc([N+](=O)[O-])cc1

bond	radicals formed	bond dissociation enthalpy (kJ/mol)
C-H	CC(N=O)c1c[c]c([N+](=O)[O-])cc1 + hydrogen atom, [H]	484.0
C-H	CC(N=O)c1[c]cc([N+](=O)[O-])cc1 + hydrogen atom, [H]	475.4
C-H	[CH2]C(N=O)c1ccc([N+](=O)[O-])cc1 + hydrogen atom, [H]	429.8
C-N	CC(N=O)c1cc[c]cc1 + O=[N+][O-]	306.9
C-C	C[CH]N=O + O=[N+]([O-])c1cc[c]cc1	299.9
C-H	C[C](N=O)c1ccc([N+](=O)[O-])cc1 + hydrogen atom, [H]	271.0
C-C	methyl radical, [CH3] + O=N[CH]c1ccc([N+](=O)[O-])cc1	240.0
C-N	C[CH]c1ccc([N+](=O)[O-])cc1 + [N]=O	108.6

CC(N=O)c1cccs1

bond	radicals formed	bond dissociation enthalpy (kJ/mol)
C-H	CC(N=O)c1cc[c]s1 + hydrogen atom, [H]	492.6
C-H	CC(N=O)c1[c]ccs1 + hydrogen atom, [H]	484.3
C-H	CC(N=O)c1c[c]cs1 + hydrogen atom, [H]	484.0
C-C	C[CH]N=O + [c]1cccs1	320.4
C-H	C[C](N=O)c1cccs1 + hydrogen atom, [H]	275.3
C-C	methyl radical, [CH3] + O=N[CH]c1cccs1	242.1
C-N	C[CH]c1cccs1 + [N]=O	103.2

CC(O)N=O

bond	radicals formed	bond dissociation enthalpy (kJ/mol)
C-H	[CH2]C(O)N=O + hydrogen atom, [H]	428.1
C-O	C[CH]N=O + hydroxyl radical, [OH]	291.4
C-H	C[C](O)N=O + hydrogen atom, [H]	280.5
C-C	methyl radical, [CH3] + O=N[CH]O	270.1
C-N	C[CH]O + [N]=O	173.8

CC([SiH3])N=O

bond	radicals formed	bond dissociation enthalpy (kJ/mol)
C-H	[CH2]C([SiH3])N=O + hydrogen atom, [H]	413.9
Si-H	CC([SiH2])N=O + hydrogen atom, [H]	383.5
C-H	C[C]([SiH3])N=O + hydrogen atom, [H]	284.0
C-C	methyl radical, [CH3] + O=N[CH][SiH3]	245.1
C-Si	C[CH]N=O + [SiH3]	226.6
C-N	C[CH][SiH3] + [N]=O	156.9

CCC(C)N=O

bond	radicals formed	bond dissociation enthalpy (kJ/mol)
C-H	[CH2]CC(C)N=O + hydrogen atom, [H]	425.7
C-H	[CH2]C(CC)N=O + hydrogen atom, [H]	418.3
C-H	C[CH]C(C)N=O + hydrogen atom, [H]	406.8
C-H	CC[C](C)N=O + hydrogen atom, [H]	284.9
C-C	CC[CH]N=O + methyl radical, [CH3]	251.7
C-C	ethyl radical, [CH2]C + C[CH]N=O	246.4
C-N	C[CH]CC + [N]=O	169.7

CCC(COC(C)=O)N=O

bond	radicals formed	bond dissociation enthalpy (kJ/mol)
C-H	[CH2]CC(COC(C)=O)N=O + hydrogen atom, [H]	426.5
C-O	CCC(C[O])N=O + acetyl radical, C[C]=O	420.6
C-H	[CH2]C(=O)OCC(CC)N=O + hydrogen atom, [H]	412.2
C-H	CCC([CH]OC(C)=O)N=O + hydrogen atom, [H]	401.6
C-C	CCC(CO[C]=O)N=O + methyl radical, [CH3]	398.0
C-O	[CH2]C(CC)N=O + CC([O])=O	360.7
C-H	CC[C](COC(C)=O)N=O + hydrogen atom, [H]	286.7
C-C	ethyl radical, [CH2]C + CC(=O)OC[CH]N=O	256.2
C-C	CC[CH]N=O + [CH2]OC(C)=O	245.0
C-N	CC[CH]COC(C)=O + [N]=O	169.0

CCC(N=O)c1ccc(OC)cc1

bond	radicals formed	bond dissociation enthalpy (kJ/mol)
C-H	CCC(N=O)c1c[c]c(OC)cc1 + hydrogen atom, [H]	470.8
C-H	CCC(N=O)c1[c]cc(OC)cc1 + hydrogen atom, [H]	470.3
C-O	CCC(N=O)c1cc[c]cc1 + methoxy radical, C[O]	426.9
C-H	[CH2]CC(N=O)c1ccc(OC)cc1 + hydrogen atom, [H]	426.6
C-H	[CH2]Oc1ccc(C(CC)N=O)cc1 + hydrogen atom, [H]	408.6
C-C	CC[CH]N=O + COc1cc[c]cc1	306.5
C-H	CC[C](N=O)c1ccc(OC)cc1 + hydrogen atom, [H]	273.9
C-O	CCC(N=O)c1ccc([O])cc1 + methyl radical, [CH3]	271.8
C-C	ethyl radical, [CH2]C + COc1ccc([CH]N=O)cc1	228.9
C-N	CC[CH]c1ccc(OC)cc1 + [N]=O	120.1

CCCCN=O

bond	radicals formed	bond dissociation enthalpy (kJ/mol)
C-H	[CH2]CCCN=O + hydrogen atom, [H]	424.9
C-H	C[CH]CCN=O + hydrogen atom, [H]	413.4
C-H	CC[CH]CN=O + hydrogen atom, [H]	407.7
C-C	methyl radical, [CH3] + [CH2]CCN=O	375.3
C-C	ethyl radical, [CH2]C + [CH2]CN=O	366.6
C-H	CCC[CH]N=O + hydrogen atom, [H]	288.9
C-C	[CH2]CC + [CH2]N=O	251.4
C-N	[CH2]CCC + [N]=O	167.9